Computed positions (Å) and forces (eV/Å, ±0.009), one bond to hydrogen stretched or pressed. Atoms in the order of the SMILES, hydrogens last

molecule	bond	relaxed length (Å)	length (Å)	force on H, away from its neighbour (eV/Å)	energy above the relaxed shape (eV)
C/N=C(/Cc1cccs1)c1ccc(F)cc1	C16–H28	1.082	1.405	-4.771	1.040
COC[C@@H](N)Cc1ccc(C(F)(F)F)cc1	C6–H25	1.092	1.005	3.672	0.148

C/N=C(/Cc1cccs1)c1ccc(F)cc1

28
positions, forces
C 2.609 -1.774 -1.087 0.024 0.005 0.002
N 2.295 -0.361 -1.205 -0.018 -0.016 0.015
C 1.420 0.163 -0.444 0.038 0.034 -0.026
C 1.115 1.633 -0.618 -0.007 0.007 0.019
C -0.285 1.837 -1.113 -0.020 -0.016 -0.045
C -1.348 2.391 -0.458 0.015 0.005 0.028
C -2.549 2.367 -1.220 -0.005 -0.014 -0.036
C -2.375 1.785 -2.442 0.014 0.003 0.028
S -0.758 1.266 -2.669 -0.002 0.024 0.016
C 0.606 -0.546 0.589 -0.022 -0.061 -0.395
C 0.802 -0.278 1.943 -0.058 -0.046 0.065
C 0.041 -0.917 2.914 -0.017 -0.019 0.023
C -0.930 -1.813 2.504 0.089 0.082 0.018
F -1.675 -2.430 3.434 -0.004 -0.004 -0.022
C -1.163 -2.092 1.170 -0.142 -0.131 -0.331
C -0.385 -1.453 0.213 -0.602 -0.754 -3.963
H 2.252 -2.284 -1.982 -0.006 0.000 0.003
H 2.184 -2.262 -0.209 -0.012 -0.006 0.002
H 3.692 -1.880 -1.068 0.002 0.007 -0.004
H 1.206 2.146 0.342 0.004 0.001 -0.001
H 1.849 2.048 -1.307 0.004 -0.002 -0.001
H -1.269 2.800 0.539 -0.001 -0.002 -0.007
H -3.493 2.762 -0.879 -0.003 0.003 0.004
H -3.105 1.640 -3.220 -0.008 -0.002 -0.003
H 1.565 0.428 2.246 -0.011 -0.011 -0.030
H 0.189 -0.732 3.968 -0.001 0.007 -0.005
H -1.938 -2.793 0.896 0.006 0.005 0.022
H -0.602 -1.711 -1.151 0.742 0.903 4.626

COC[C@@H](N)Cc1ccc(C(F)(F)F)cc1

30
positions, forces
C 5.143 -0.358 0.121 -0.011 0.010 0.013
O 3.836 -0.086 -0.330 -0.012 0.000 0.014
C 2.875 -0.343 0.670 0.016 -0.014 -0.005
C 1.505 -0.088 0.085 -0.029 -0.067 -0.051
N 1.297 -1.017 -1.018 0.010 0.012 -0.039
C 0.432 -0.306 1.152 -0.652 -2.045 -2.669
C -0.945 -0.014 0.627 -0.020 -0.084 -0.070
C -1.767 -1.043 0.162 -0.015 0.032 0.006
C -3.019 -0.766 -0.370 -0.003 -0.006 -0.001
C -3.463 0.550 -0.444 0.011 -0.018 0.011
C -4.797 0.836 -1.062 -0.017 -0.014 -0.004
F -5.729 -0.041 -0.667 0.018 0.005 0.003
F -5.246 2.057 -0.756 -0.004 0.012 0.004
F -4.748 0.762 -2.401 0.000 0.003 -0.007
C -2.659 1.586 0.015 -0.024 0.023 -0.006
C -1.408 1.299 0.547 0.019 0.000 0.011
H 5.821 -0.157 -0.702 0.006 0.006 -0.012
H 5.244 -1.403 0.426 0.001 -0.009 -0.001
H 5.406 0.282 0.969 0.004 -0.005 0.003
H 3.045 0.309 1.536 0.005 -0.003 -0.005
H 2.944 -1.388 0.998 -0.005 0.014 -0.001
H 1.471 0.963 -0.232 -0.002 0.001 0.003
H 0.442 -0.793 -1.512 0.018 -0.008 0.012
H 2.060 -0.920 -1.676 -0.008 0.000 0.000
H 0.627 0.291 1.936 0.702 2.198 2.857
H 0.488 -1.342 1.491 -0.011 -0.031 -0.062
H -1.419 -2.065 0.219 0.003 0.001 -0.004
H -3.651 -1.570 -0.721 -0.005 0.001 -0.004
H -3.010 2.606 -0.038 0.011 -0.015 0.006
H -0.785 2.107 0.908 -0.003 0.002 -0.003